# Computed enthalpies of isomers (isolated molecules, 298.15 K)

## C6H4F3NO (±2 kJ/mol)

isomer: enthalpy above the lowest of these (kJ/mol)
N#CCCC#COC(F)(F)F: 278.3
Oc1cccc(C(F)(F)F)n1: 4.9
Oc1ccnc(C(F)(F)F)c1: 30.9
Oc1ccc(C(F)(F)F)cn1: 0.0
C#C[C@@H]1NC(=O)[C@H]1C(F)(F)F: 228.6

## C14H24N4O2S3Si (±1.4 kJ/mol)

C[Si](C)(C)[C@@H]1CSN[C@@H]1SCCOC(=O)c1nnccc1NCS: 6.8
C[Si](C)(C)[C@@H]1CSN[C@H]1SCCOC(=O)c1nnccc1NCS: 0.0

## C8H15NO3S2 (±1 kJ/mol)

CC(=O)[C@@H]1CSCC[C@H](S(N)(=O)=O)C1: 5.2
CC(=O)[C@@H]1CSCC[C@@H](S(N)(=O)=O)C1: 0.0